Enthalpies of isomers (computed, isolated molecules, 298.15 K, ±0.3 kcal/mol)

C11H16N10O3:

| isomer | relative enthalpy (kcal/mol) |
| --- | --- |
| CC[C@@H]1C[C@](/C=N/c2nnno2)(OC(=O)c2nnnn2C)[C@H]1NN | 0.0 |
| CC[C@@H]1C[C@@](/C=N\c2nnno2)(OC(=O)c2nnnn2C)[C@H]1NN | 0.1 |
| CC[C@@H]1C[C@@](/C=N/c2nnno2)(OC(=O)c2nnnn2C)[C@@H]1NN | 3.0 |
| CC[C@@H]1C[C@](/C=N/c2nnno2)(OC(=O)c2nnnn2C)[C@@H]1NN | 3.1 |

C6H10O2:

| isomer | relative enthalpy (kcal/mol) |
| --- | --- |
| C=C/C=C(\O)COC | 0.0 |
| C=C/C=C(/O)COC | 1.5 |